Computed reaction energies (gas phase, 298.15 K, from a machine-learned potential, ±3 kJ/mol):

{"reaction": "O=S(=O)(CBr)NCC1CC1 + ammonia, N ⇌ NCS(=O)(=O)NCC1CC1 + hydrogen bromide, Br", "type": "exchange of bromine for amino", "heat_of_reaction_kj_per_mol": -4, "delta_g_kj_per_mol": -3, "log10_k": 0.4}
{"reaction": "O=S(=O)(CBr)NCC1CC1 + chlorine, ClCl ⇌ O=S(=O)(NCC1CC1)C(Cl)Br + hydrogen chloride, Cl", "type": "chlorination of a saturated carbon", "heat_of_reaction_kj_per_mol": -93, "delta_g_kj_per_mol": -91, "log10_k": 15.9}
{"reaction": "O=S(=O)(CBr)NCCc1ccccc1 + chlorine, ClCl ⇌ O=S(=O)(CBr)NCCc1ccc(Cl)cc1 + hydrogen chloride, Cl", "type": "chlorination of the aromatic ring", "heat_of_reaction_kj_per_mol": -117, "delta_g_kj_per_mol": -115, "log10_k": 20.2}
{"reaction": "O=S(=O)(CBr)NCCc1ccccc1 + methane, C ⇌ ethylbenzene, CCc1ccccc1 + CNS(=O)(=O)CBr", "type": "exchange of groups with methane", "heat_of_reaction_kj_per_mol": 26, "delta_g_kj_per_mol": 11, "log10_k": -1.9}